Geometry and vibrations of NCCNC(=O)CF, C4H9FN2O, calculated (isolated molecules, Å, at the energy minimum)

Harmonic vibrations (cm^-1): 34, 89, 102, 131, 210, 253, 289, 325, 484, 518, 563, 640, 675, 816, 887, 926, 1004, 1018, 1041, 1078, 1109, 1158, 1203, 1260, 1264, 1313, 1335, 1387, 1402, 1432, 1492, 1512, 1516, 1575, 1662, 1748, 3011, 3020, 3087, 3092, 3123, 3147, 3510, 3600, 3621
Zero-point energy: 89.6 kcal/mol
Entropy at 298.15 K (vibrations below 60 cm^-1 counted as 60): 393.2 J/(mol K)
Rotational constants (GHz): 3.117, 1.187, 0.894

17
NCCNC(=O)CF C4H9FN2O
H 1.932 -0.478 2.805
H -1.738 0.851 -0.463
C -0.645 0.894 -0.494
C 0.909 -0.745 2.550
H -1.501 -0.914 -2.383
N -0.082 -0.034 0.459
H -0.030 -1.150 -3.029
C 0.323 0.348 1.681
H 0.007 -0.997 0.182
H -0.347 1.898 -0.203
H 0.315 -0.826 3.458
C -0.160 0.554 -1.890
H -0.573 1.282 -2.595
O 0.257 1.483 2.124
N -0.509 -0.832 -2.198
F 0.917 -1.977 1.915
H 0.926 0.642 -1.919